Geometry (calculated, gas phase, Å, at the energy minimum):

31
C10H15N3O3
H 2.4004 -2.8157 -0.0207
H -0.4297 -0.4113 -1.3303
H 0.2170 1.2457 2.3808
H 0.6262 -2.5982 -2.3170
C 1.2269 -0.3236 -0.0195
C -0.1871 -0.7987 -0.3357
H 2.0942 -0.6470 -1.9432
H -1.4594 4.5155 0.3318
H -0.1202 -2.7137 0.6403
H -1.2498 -2.6322 -0.7084
H 3.2561 -0.7145 -0.6280
H 2.4197 -0.4738 1.5225
C -1.1310 1.2397 0.8032
C 2.2457 -1.0098 -0.9229
C -0.2579 -2.3232 -0.3716
O 1.4829 -0.6116 1.3636
H 1.2871 0.7598 -0.1755
H 0.7950 -3.9927 -1.2623
H 0.1617 3.7780 2.3986
C -1.2165 -0.2381 0.6514
C -1.6586 2.3065 0.0974
N 2.1648 -2.4608 -0.9399
O -2.9760 3.2429 -1.4963
H -1.0528 -0.6961 1.6281
C -0.3914 3.1732 1.7037
C -1.2043 3.5263 0.6630
O -2.7571 1.0832 -1.4835
N -2.5227 2.2038 -1.0330
C 0.8165 -2.9038 -1.2845
H -2.2128 -0.5098 0.3105
N -0.3667 1.7999 1.7774

Structure: O=[N+]([O-])c1cc[nH]c1C[C@@H]1CCNC[C@@H]1O

31
C10H15N3O3
N -0.6670 -0.6878 2.9840
H 0.5924 -2.3116 2.6147
H -1.9309 0.9605 2.9955
C -1.0447 -0.6572 0.0695
H -0.1142 -3.1595 -0.0695
O -1.1280 2.6725 -1.5652
C 0.9387 1.7104 -1.7402
N 1.6946 -0.3349 -1.6916
C -1.7249 0.1011 2.3591
N 0.0778 2.8503 -1.7288
O 0.5808 -2.4964 -0.0457
H 1.7108 -1.3310 -1.5345
H 0.9745 -0.7124 0.7834
H -1.5609 0.3460 -1.7655
C -0.7633 -0.2934 -1.3976
H -2.2603 1.0756 0.5004
C 0.5455 0.3890 -1.6089
C -1.4095 0.5479 0.9342
H 3.7778 0.0740 -1.9379
H 0.1314 -0.0947 3.1740
H -1.0809 -2.5206 2.1026
H -1.9047 -1.3404 0.0665
C 2.3474 1.7752 -1.9024
H -0.5736 1.2544 0.9438
C 0.1172 -1.3882 0.7303
C 2.7869 0.4818 -1.8589
O 0.5973 3.9494 -1.8787
H 2.9311 2.6663 -2.0380
H -2.6287 -0.5149 2.3502
H -0.7607 -1.2066 -1.9939
C -0.2520 -1.8047 2.1492

Structure: O=[N+]([O-])c1cc[nH]c1C[C@@H]1CCNC[C@H]1O

14
C4H3N3O4
C 0.2532 1.2572 -0.9649
O 0.1180 -2.8710 0.6678
H 0.6998 -1.8853 -1.3738
H 1.0579 0.2134 -2.7623
C 0.6639 0.2138 -1.7631
O -1.0226 -1.5631 1.9865
C -0.1577 0.6911 0.2568
O -0.2591 1.0821 2.5058
N 0.5058 -0.9460 -1.0693
C 0.0068 -0.6762 0.1619
N -0.5847 1.4673 1.3963
O -1.2123 2.4880 1.1455
N -0.3236 -1.7761 1.0153
H 0.2548 2.3049 -1.2025

Structure: O=[N+]([O-])c1cc[nH]c1[N+](=O)[O-]

22
C7H4F2N6O2S
C 2.1750 -1.3870 -0.3890
F 0.1512 2.5457 2.1177
N -2.1734 -0.8458 -1.3164
O 4.1332 -2.4440 -0.8766
N -3.3221 0.2505 -2.8160
H 3.6857 -0.5997 0.9365
O 2.3493 -2.9748 -2.0081
H -1.7221 1.9346 2.4207
C -2.2805 0.3978 -0.9037
H 1.7715 0.8984 1.9442
N -1.9040 0.9749 0.2840
C -0.7915 0.7528 0.8870
C 1.6249 0.1924 1.1451
C 0.3987 -0.0135 0.5256
N 2.9470 -2.3411 -1.1483
C 2.6581 -0.5955 0.6139
N -2.8298 -0.8995 -2.5063
C -0.7405 1.5251 2.2016
N -3.0016 1.0786 -1.8100
H -3.2918 2.0405 -1.8082
F -0.3487 0.7289 3.2205
S 0.5115 -1.2192 -0.7146

Structure: O=[N+]([O-])c1ccc(/C(=N\c2nnn[nH]2)C(F)F)s1

18
C6H2F3N3O4
O -2.6815 -0.0130 2.1251
N 1.0715 -0.1442 0.5023
N -2.6217 -0.1955 0.9218
H -2.1203 0.4401 -1.5924
C 1.1491 0.2278 -0.7757
N -0.1351 -0.7810 2.4061
C 2.5628 0.3962 -1.2917
O -0.5625 -1.9126 2.5592
O 0.3079 -0.0345 3.2525
H 0.1697 0.7413 -2.6163
F 2.5572 0.7604 -2.5764
C -1.3006 -0.0827 0.3008
O -3.5589 -0.4339 0.1784
C 0.0477 0.4476 -1.5865
F 3.2086 1.3315 -0.6040
C -0.1251 -0.2932 1.0145
C -1.2141 0.2844 -1.0272
F 3.2451 -0.7388 -1.1906

Structure: O=[N+]([O-])c1ccc(C(F)(F)F)nc1[N+](=O)[O-]

35
C13H17NO3S
C 1.4416 -2.4242 -0.7246
H 3.0474 -0.0787 -0.8779
H -2.2516 -0.0421 3.8925
H 2.5321 -2.4146 -0.7206
S 0.9278 -2.4892 -2.4577
H 2.3908 1.4731 -1.3094
C -0.7689 1.0432 1.0263
N -4.5880 0.4881 2.7583
H 0.5504 2.1555 -0.2076
C -3.1808 1.1891 0.8690
H 1.4479 -1.1913 1.0149
H 0.0044 0.2785 2.8707
H -4.0830 1.4378 0.3336
H 3.1900 -1.8759 -2.8478
H 1.1314 -3.3681 -0.2784
H -1.8386 1.7730 -0.6881
C -1.9237 1.3703 0.3130
C 2.2332 -1.4606 -3.1711
H -0.1544 -1.4951 0.3628
C 0.8949 0.0927 -0.6219
H 2.1593 -1.6154 -4.2475
C 2.1617 0.0259 -2.8562
O -5.5647 0.7670 2.0781
H 1.5296 2.0587 1.8468
O 1.6414 1.2736 1.3065
C -0.8876 0.5354 2.3184
C -2.1385 0.3511 2.8947
H 0.0820 0.0976 -1.3538
O -4.6347 0.0605 3.9024
C 0.5795 1.2216 0.3660
C 0.8755 -1.2633 0.0864
H 3.0045 0.5060 -3.3614
C -3.2632 0.6803 2.1568
H 1.2524 0.4395 -3.2994
C 2.1999 0.4001 -1.3740

Structure: O=[N+]([O-])c1ccc([C@@H](O)[C@H]2CCCSCC2)cc1